## Calculated conformers (isolated molecules, atoms numbered as in the SMILES, hydrogens last, ±0.4 kJ/mol)

### C=C(/C=C\P(C)C)C(C)(C)C

conformer,shape,ΔE (kJ/mol)
1,C1-C2-C3-C4 50°; C3-C4-P5-C6 152°; C1-C2-C8-C9 117°,0.00
2,C1-C2-C3-C4 55°; C3-C4-P5-C6 150°; C1-C2-C8-C9 122°,0.10
3,C1-C2-C3-C4 45°; C3-C4-P5-C6 156°; C1-C2-C8-C9 -6°,0.83

### CC(C)Cc1cccc(Cc2ccccc2)c1

conformer,shape,ΔE (kJ/mol)
1,C1-C2-C4-C5 -175°; C2-C4-C5-C6 74°; C8-C9-C10-C11 -124°; C9-C10-C11-C12 -121°,0.00
2,C1-C2-C4-C5 174°; C2-C4-C5-C6 102°; C8-C9-C10-C11 -123°; C9-C10-C11-C12 63°,0.88
3,C1-C2-C4-C5 -174°; C2-C4-C5-C6 76°; C8-C9-C10-C11 -56°; C9-C10-C11-C12 116°,1.46
4,C1-C2-C4-C5 -175°; C2-C4-C5-C6 69°; C8-C9-C10-C11 117°; C9-C10-C11-C12 -50°,1.55
5,C1-C2-C4-C5 -176°; C2-C4-C5-C6 -104°; C8-C9-C10-C11 102°; C9-C10-C11-C12 162°,1.69

### CS[C@@H]1C[C@@H](C2CC2)OC1=O

conformer,shape,ΔE (kJ/mol)
1,C1-S2-C3-C4 175°; C4-C5-C6-C7 -160°,0.00
2,C1-S2-C3-C4 175°; C4-C5-C6-C7 -30°,5.21
3,C1-S2-C3-C4 -172°; C4-C5-C6-C7 -94°,7.95
4,C1-S2-C3-C4 73°; C4-C5-C6-C7 155°,9.74
5,C1-S2-C3-C4 72°; C4-C5-C6-C7 -163°,10.41